Enthalpies of isomers, computed (gas phase, 298.15 K):

C6H4N2O3 (±0.02 eV):

isomer                     relative enthalpy (eV)
N#CCc1ccc([N+](=O)[O-])o1  0.000
CC#Cc1cc([N+](=O)[O-])on1  2.325

C19H33NOSSi (±0.014 eV):

isomer                                                          relative enthalpy (eV)
C[C@@H]1CC[C@@H]2CSC[C@H]2[C@H]([Si](C)(C)C)[C@@H]1CCCc1ccon1   0.000
C[C@@H]1CC[C@@H]2CSC[C@H]2[C@@H]([Si](C)(C)C)[C@@H]1CCCc1ccon1  0.079
C[C@@H]1CC[C@@H]2CSC[C@@H]2[C@@H]([Si](C)(C)C)[C@H]1CCCc1ccon1  0.097
C[C@@H]1CC[C@@H]2CSC[C@@H]2[C@H]([Si](C)(C)C)[C@H]1CCCc1ccon1   0.226

C7H7NO3 (±0.009 eV):

isomer                 relative enthalpy (eV)
C=C(C#N)CO/C=C/C(=O)O  0.000
C=C(C#N)CO/C=C\C(=O)O  0.148